# Conformers (computed, gas phase, atoms numbered as in the SMILES, hydrogens last, ±0.4 kJ/mol)

## O=C(C[C@]1(O)C[C@H](O)CC[C@H]1Sc1cocn1)[C@@H]1CCCO1

conformer: shape | energy above the lowest (kJ/mol)
1: O1-C2-C3-C4 71°; C2-C3-C4-O5 53°; C3-C4-O5-H25 80°; C6-C7-O8-H29 57°; C10-C11-S12-C13 44°; C3 on C4 equatorial; O5 on C4 axial; O8 on C7 equatorial; S12 on C11 equatorial; hydrogen bond O5-H···N17 1.93 Å | 0.00
2: O1-C2-C3-C4 95°; C2-C3-C4-O5 50°; C3-C4-O5-H25 40°; C6-C7-O8-H29 178°; C10-C11-S12-C13 -147°; C3 on C4 equatorial; O5 on C4 axial; O8 on C7 equatorial; S12 on C11 equatorial; hydrogen bond O5-H···O22 2.01 Å | 2.45
3: O1-C2-C3-C4 -112°; C2-C3-C4-O5 -74°; C3-C4-O5-H25 31°; C6-C7-O8-H29 -67°; C10-C11-S12-C13 -101°; C3 on C4 equatorial; O5 on C4 axial; O8 on C7 equatorial; S12 on C11 equatorial; hydrogen bond O5-H···O22 1.77 Å | 5.35
4: O1-C2-C3-C4 -30°; C2-C3-C4-O5 58°; C3-C4-O5-H25 -45°; C6-C7-O8-H29 67°; C10-C11-S12-C13 77°; C3 on C4 equatorial; O5 on C4 axial; O8 on C7 equatorial; S12 on C11 equatorial; hydrogen bond O5-H···O1 1.91 Å | 11.27
5: O1-C2-C3-C4 -30°; C2-C3-C4-O5 59°; C3-C4-O5-H25 -46°; C6-C7-O8-H29 -67°; C10-C11-S12-C13 76°; C3 on C4 equatorial; O5 on C4 axial; O8 on C7 equatorial; S12 on C11 equatorial; hydrogen bond O5-H···O1 1.92 Å | 12.80

## O=C(C[C@]1(O)C[C@H](O)CC[C@@H]1Sc1cocn1)[C@H]1CCCO1

1: O1-C2-C3-C4 30°; C2-C3-C4-O5 -65°; C3-C4-O5-H25 52°; C6-C7-O8-H29 -68°; C10-C11-S12-C13 102°; C3 on C4 equatorial; O5 on C4 axial; O8 on C7 equatorial; S12 on C11 axial; hydrogen bond O5-H···O1 2.00 Å | 0.00
2: O1-C2-C3-C4 -120°; C2-C3-C4-O5 -76°; C3-C4-O5-H25 64°; C6-C7-O8-H29 65°; C10-C11-S12-C13 78°; C3 on C4 equatorial; O5 on C4 axial; O8 on C7 equatorial; S12 on C11 axial; hydrogen bond O5-H···O22 1.79 Å | 2.37
3: O1-C2-C3-C4 -3°; C2-C3-C4-O5 52°; C3-C4-O5-H25 -58°; C6-C7-O8-H29 176°; C10-C11-S12-C13 149°; C3 on C4 equatorial; O5 on C4 axial; O8 on C7 equatorial; S12 on C11 axial; hydrogen bond O5-H···O1 1.98 Å | 5.57
4: O1-C2-C3-C4 -101°; C2-C3-C4-O5 -63°; C3-C4-O5-H25 -11°; C6-C7-O8-H29 179°; C10-C11-S12-C13 88°; C3 on C4 equatorial; O5 on C4 axial; O8 on C7 equatorial; S12 on C11 axial; hydrogen bond O5-H···O22 1.82 Å | 12.97
5: O1-C2-C3-C4 -36°; C2-C3-C4-O5 60°; C3-C4-O5-H25 -48°; C6-C7-O8-H29 -67°; C10-C11-S12-C13 78°; C3 on C4 equatorial; O5 on C4 axial; O8 on C7 equatorial; S12 on C11 axial; hydrogen bond O5-H···O1 1.90 Å | 14.11

## O=C(C[C@]1(O)C[C@H](O)CC[C@@H]1Sc1cocn1)[C@@H]1CCCO1

1: O1-C2-C3-C4 23°; C2-C3-C4-O5 -59°; C3-C4-O5-H25 51°; C6-C7-O8-H29 65°; C10-C11-S12-C13 91°; C3 on C4 equatorial; O5 on C4 axial; O8 on C7 equatorial; S12 on C11 axial; hydrogen bond O5-H···O1 1.94 Å | 0.00
2: O1-C2-C3-C4 21°; C2-C3-C4-O5 -61°; C3-C4-O5-H25 53°; C6-C7-O8-H29 -68°; C10-C11-S12-C13 60°; C3 on C4 equatorial; O5 on C4 axial; O8 on C7 equatorial; S12 on C11 axial; hydrogen bond O5-H···O1 2.00 Å | 6.05
3: O1-C2-C3-C4 -54°; C2-C3-C4-O5 63°; C3-C4-O5-H25 -41°; C6-C7-O8-H29 -63°; C10-C11-S12-C13 68°; C3 on C4 equatorial; O5 on C4 axial; O8 on C7 equatorial; S12 on C11 axial; hydrogen bond O5-H···O1 1.95 Å | 13.15
4: O1-C2-C3-C4 -140°; C2-C3-C4-O5 -89°; C3-C4-O5-H25 53°; C6-C7-O8-H29 -65°; C10-C11-S12-C13 78°; C3 on C4 equatorial; O5 on C4 axial; O8 on C7 equatorial; S12 on C11 axial; hydrogen bond O5-H···O22 1.80 Å | 13.63
5: O1-C2-C3-C4 -55°; C2-C3-C4-O5 63°; C3-C4-O5-H25 -40°; C6-C7-O8-H29 178°; C10-C11-S12-C13 66°; C3 on C4 equatorial; O5 on C4 axial; O8 on C7 equatorial; S12 on C11 axial; hydrogen bond O5-H···O1 1.95 Å | 13.68